Enthalpies of isomers of C18H28N2O3Si (calculated, gas phase, 298.15 K, ±1.4 kJ/mol)

isomer: ΔH relative to the lowest isomer listed (kJ/mol)
C[Si](C)(COC(=O)c1cccnn1)[C@@H]1CC[C@H]2CCCCC[C@@H]2O1: 0
C[Si](C)(COC(=O)c1cccnn1)[C@@H]1CC[C@@H]2CCCCC[C@@H]2O1: 0
C[Si](C)(COC(=O)c1cccnn1)[C@@H]1CC[C@H]2CCCCC[C@H]2O1: 14
C[Si](C)(COC(=O)c1cccnn1)[C@@H]1CC[C@@H]2CCCCC[C@H]2O1: 17